# Conformers, calculated (isolated molecules, atoms numbered as in the SMILES, hydrogens last, from a machine-learned potential, ±0.1 kcal/mol)

## CC(=O)OC[C@H](O)[N+](=O)[O-]

conformer	shape	relative energy (kcal/mol)
1	C1-C2-O4-C5 -177°; C2-O4-C5-C6 -73°; O4-C5-C6-O7 86°; C5-C6-O7-H17 -36°; C5-C6-N8-O9 -77°; hydrogen bond O7-H···O3 1.85 Å	0.00
2	C1-C2-O4-C5 176°; C2-O4-C5-C6 88°; O4-C5-C6-O7 -58°; C5-C6-O7-H17 -34°; C5-C6-N8-O9 -81°; hydrogen bond O7-H···O3 2.12 Å	1.47
3	C1-C2-O4-C5 180°; C2-O4-C5-C6 179°; O4-C5-C6-O7 57°; C5-C6-O7-H17 -61°; C5-C6-N8-O9 -72°	1.60
4	C1-C2-O4-C5 -177°; C2-O4-C5-C6 74°; O4-C5-C6-O7 170°; C5-C6-O7-H17 -74°; C5-C6-N8-O9 86°	1.65
5	C1-C2-O4-C5 -175°; C2-O4-C5-C6 103°; O4-C5-C6-O7 52°; C5-C6-O7-H17 -54°; C5-C6-N8-O9 -86°	1.91

## O=[N+]([O-])c1ccc(/C=C/[C@H](O)B(O)O)cc1

conformer	shape	relative energy (kcal/mol)
1	O1-N2-C4-C5 0°; C6-C7-C8-C9 16°; C8-C9-C10-O11 10°; C9-C10-O11-H22 61°; C9-C10-B12-O13 -60°; hydrogen bond O14-H···O11 2.14 Å	0.00
2	O1-N2-C4-C5 179°; C6-C7-C8-C9 -169°; C8-C9-C10-O11 -129°; C9-C10-O11-H22 55°; C9-C10-B12-O13 -62°; hydrogen bond O14-H···O11 2.12 Å	0.90
3	O1-N2-C4-C5 0°; C6-C7-C8-C9 10°; C8-C9-C10-O11 -132°; C9-C10-O11-H22 61°; C9-C10-B12-O13 132°; hydrogen bond O13-H···O11 2.14 Å	2.72

## O=[N+]([O-])c1ccc(/C=C\[C@H](O)B(O)O)cc1

conformer	shape	relative energy (kcal/mol)
1	O1-N2-C4-C5 179°; C6-C7-C8-C9 -40°; C8-C9-C10-O11 -134°; C9-C10-O11-H22 56°; C9-C10-B12-O13 114°; hydrogen bond O13-H···O11 2.11 Å	0.00
2	O1-N2-C4-C5 179°; C6-C7-C8-C9 -137°; C8-C9-C10-O11 19°; C9-C10-O11-H22 46°; C9-C10-B12-O13 123°; hydrogen bond O13-H···O11 2.11 Å	2.80
3	O1-N2-C4-C5 179°; C6-C7-C8-C9 38°; C8-C9-C10-O11 -96°; C9-C10-O11-H22 -136°; C9-C10-B12-O13 -46°; hydrogen bond O11-H···O14 2.17 Å	4.08

## C#CCC(=O)c1ccnc(/C=N\O)n1

conformer	shape	relative energy (kcal/mol)
1	C2-C3-C4-O5 0°; C3-C4-C6-C7 -180°; N9-C10-C11-N12 0°; C11-N12-O13-H21 0°; hydrogen bond O13-H···N9 1.77 Å	0.00
2	C2-C3-C4-O5 -112°; C3-C4-C6-C7 -167°; N9-C10-C11-N12 -1°; C11-N12-O13-H21 1°; hydrogen bond O13-H···N9 1.77 Å	0.02
3	C2-C3-C4-O5 -1°; C3-C4-C6-C7 180°; N9-C10-C11-N12 174°; C11-N12-O13-H21 -179°	3.20
4	C2-C3-C4-O5 -107°; C3-C4-C6-C7 -167°; N9-C10-C11-N12 179°; C11-N12-O13-H21 -179°	3.53
5	C2-C3-C4-O5 -120°; C3-C4-C6-C7 9°; N9-C10-C11-N12 179°; C11-N12-O13-H21 0°; hydrogen bond O13-H···N14 1.76 Å	3.83

## C=C(/C=C\c1ccco1)C(N)=O

conformer	shape	relative energy (kcal/mol)
1	C1-C2-C3-C4 -127°; C3-C4-C5-C6 15°; C1-C2-C10-N11 -155°; C2-C10-N11-H20 -16°	0.00
2	C1-C2-C3-C4 -134°; C3-C4-C5-C6 -168°; C1-C2-C10-N11 -155°; C2-C10-N11-H20 -174°	0.36

## CC(C)(C)c1ccc(C(=O)[C@H](Cl)[C@]2(CN)COSC2)cc1

conformer	shape	relative energy (kcal/mol)
1	C1-C2-C5-C6 -178°; C7-C8-C9-O10 4°; C8-C9-C11-Cl12 -79°; C9-C11-C13-C14 -58°; C11-C13-C14-N15 -54°	0.00
2	C1-C2-C5-C6 -121°; C7-C8-C9-O10 -20°; C8-C9-C11-Cl12 -90°; C9-C11-C13-C14 -58°; C11-C13-C14-N15 -54°	0.66
3	C1-C2-C5-C6 120°; C7-C8-C9-O10 177°; C8-C9-C11-Cl12 -73°; C9-C11-C13-C14 -63°; C11-C13-C14-N15 -58°	0.76
4	C1-C2-C5-C6 -58°; C7-C8-C9-O10 -178°; C8-C9-C11-Cl12 -137°; C9-C11-C13-C14 61°; C11-C13-C14-N15 -77°; hydrogen bond N15-H···O10 2.11 Å	1.43
5	C1-C2-C5-C6 -118°; C7-C8-C9-O10 -173°; C8-C9-C11-Cl12 -81°; C9-C11-C13-C14 -60°; C11-C13-C14-N15 -178°; hydrogen bond N15-H···O17 2.29 Å	2.09